Distorted molecules, calculated positions (Å) and forces (kcal/mol/Å, ±0.2). Atoms in the order of the SMILES, hydrogens last

## O=C(O)C/C(O)=C\OC(F)(F)F

Energy above the relaxed shape: 151.0 kcal/mol

Positions:
O1 -0.344 -2.640 1.127
C2 -0.946 -1.715 0.933
O3 -2.222 -1.368 1.837
C4 -0.680 -0.836 -0.226
C5 0.501 -0.654 -0.620
O6 1.311 -1.785 -0.948
C7 0.964 0.435 -1.119
O8 0.249 1.599 -1.132
C9 0.718 2.473 0.038
F10 -0.162 3.825 -0.151
F11 2.009 2.968 -0.340
F12 0.523 2.187 1.249
H13 -2.216 -2.038 2.536
H14 -1.460 0.114 0.026
H15 -1.696 -1.171 -1.158
H16 1.003 -2.450 -0.294
H17 1.962 0.734 -1.478

Forces:
O1 91.6 -145.8 51.1
C2 -144.5 113.1 8.4
O3 69.7 -4.9 -57.0
C4 -415.0 27.9 70.3
C5 237.8 -49.8 -111.0
O6 -28.7 6.3 38.4
C7 73.6 93.8 -24.8
O8 -8.9 69.6 103.8
C9 -30.9 124.6 -148.6
F10 55.5 -96.6 9.0
F11 -69.9 -43.6 44.6
F12 17.1 -25.3 -0.4
H13 5.1 -0.5 -7.4
H14 67.5 -38.4 -14.8
H15 71.9 3.5 51.8
H16 13.7 2.8 -14.7
H17 -5.5 -36.9 1.1

## CC(C)C/C(=N\O)[Si](C)(C)C

Energy above the relaxed shape: 110.1 kcal/mol

Positions:
C1 0.627 -2.670 1.967
C2 0.164 -1.227 1.367
C3 -0.502 -0.572 2.457
C4 1.179 -0.505 0.578
C5 0.641 0.871 -0.045
N6 0.938 1.864 0.421
O7 1.883 1.930 1.663
Si8 -0.334 0.874 -1.587
C9 -2.129 0.904 -0.945
C10 -0.116 -0.711 -2.500
C11 0.005 2.284 -2.509
H12 -0.173 -3.142 2.355
H13 1.521 -2.475 2.616
H14 0.910 -3.264 1.043
H15 -0.623 -1.352 0.490
H16 -0.919 0.458 2.135
H17 -1.264 -1.009 2.812
H18 0.207 -0.319 3.382
H19 1.507 -1.105 -0.181
H20 2.041 -0.310 1.396
H21 1.879 2.875 1.694
H22 -2.929 0.902 -1.681
H23 -2.325 1.718 -0.534
H24 -2.405 -0.017 -0.411
H25 -0.642 -0.852 -3.356
H26 -0.208 -1.651 -1.802
H27 0.903 -0.840 -2.739
H28 -0.156 3.152 -1.946
H29 1.023 2.172 -2.884
H30 -0.720 2.343 -3.472

Forces:
C1 76.1 67.5 -101.7
C2 -46.0 -81.6 -53.2
C3 114.0 178.5 11.2
C4 40.6 68.5 89.4
C5 -10.0 -305.3 -49.7
N6 84.6 296.3 125.1
O7 -30.0 -33.7 -33.6
Si8 -83.9 -62.0 27.8
C9 29.4 -164.4 -99.2
C10 34.8 -42.0 92.2
C11 -16.3 27.0 -109.5
H12 -56.0 -31.7 43.9
H13 -23.9 -12.2 -8.9
H14 4.2 8.5 28.5
H15 15.4 -15.7 44.5
H16 17.5 -28.9 10.8
H17 -126.7 -87.8 58.0
H18 -27.2 -13.1 -45.0
H19 25.9 -35.0 -44.5
H20 -31.5 1.2 -55.0
H21 2.0 19.8 4.0
H22 6.5 -4.0 -24.1
H23 -32.5 159.0 109.2
H24 9.6 13.5 13.0
H25 -43.0 -7.2 -54.5
H26 -11.8 40.1 -26.1
H27 35.1 3.4 -15.6
H28 3.3 31.6 15.1
H29 1.6 14.0 -1.6
H30 38.2 -4.1 49.5

## CC(=O)C/C=C/C=C/C=C\CO

Energy above the relaxed shape: 45.9 kcal/mol

Positions:
C1 3.484 -2.311 -1.139
C2 3.589 -1.177 -2.101
O3 4.519 -0.600 -2.418
C4 2.174 -0.646 -2.651
C5 1.552 0.288 -1.785
C6 0.375 0.136 -0.990
C7 -0.180 1.025 -0.032
C8 -1.270 0.816 0.597
C9 -1.855 1.729 1.596
C10 -2.955 1.693 2.306
C11 -3.950 0.578 2.205
O12 -4.106 -0.056 3.597
H13 3.199 -3.239 -1.640
H14 4.411 -2.392 -0.626
H15 2.680 -2.074 -0.305
H16 2.420 -0.160 -3.487
H17 1.437 -1.493 -2.808
H18 2.165 1.266 -1.526
H19 -0.127 -0.808 -1.137
H20 0.447 1.957 0.144
H21 -1.890 -0.155 0.499
H22 -1.267 2.701 1.742
H23 -3.241 2.513 2.884
H24 -3.591 -0.244 1.474
H25 -4.940 0.824 1.879
H26 -3.176 -0.274 3.896

Forces:
C1 -37.7 7.5 39.7
C2 -163.5 -40.9 27.5
O3 129.1 61.3 -34.3
C4 -13.2 -98.0 44.4
C5 -46.9 89.1 119.7
C6 73.1 -25.2 -65.0
C7 108.8 54.6 -43.3
C8 -130.7 -47.5 76.3
C9 72.8 53.8 -22.9
C10 -47.0 -45.3 -19.9
C11 33.2 -61.5 28.1
O12 34.5 11.4 -35.4
H13 1.1 3.0 2.0
H14 19.8 -10.4 7.7
H15 31.3 -9.0 -43.2
H16 19.3 33.2 -83.8
H17 23.8 16.3 -4.1
H18 -28.2 -42.2 -17.9
H19 -8.8 -4.9 -1.2
H20 -24.4 -23.1 -2.0
H21 31.4 34.9 -7.7
H22 -12.1 -33.5 -6.9
H23 -5.6 25.6 23.4
H24 -11.6 29.1 28.7
H25 -10.9 10.9 5.3
H26 -37.8 10.5 -15.2